**Bond dissociation enthalpies of CC(=O)C1CC(=O)N(C(C)=O)C1, computed (gas phase, 298.15 K, from a machine-learned potential, ±0.02 eV)**

| bond | radicals formed | bond dissociation enthalpy (eV) |
| --- | --- | --- |
| C-N | CC(=O)C1C[N]C(=O)C1 + C[C]=O | 4.302 |
| C-H | [CH2]C(=O)N1CC(C(C)=O)CC1=O + [H] | 4.241 |
| C-H | [CH2]C(=O)C1CC(=O)N(C(C)=O)C1 + [H] | 4.170 |
| C-H | CC(=O)C1[CH]C(=O)N(C(C)=O)C1 + [H] | 4.104 |
| C-H | CC(=O)C1[CH]N(C(C)=O)C(=O)C1 + [H] | 4.067 |
| C-C | CC(=O)C1CC(=O)N([C]=O)C1 + [CH3] | 3.970 |
| C-H | CC(=O)[C]1CC(=O)N(C(C)=O)C1 + [H] | 3.846 |
| C-C | [CH3] + CC(=O)N1CC([C]=O)CC1=O | 3.720 |
| C-C | C[C]=O + CC(=O)N1C[CH]CC1=O | 3.489 |